# Vibrations (computed, isolated molecules, harmonic)

## CO/C(CC(C)=O)=N\CF, C6H10FNO2

Vibrational wavenumbers, cm⁻¹: 33, 56, 99, 112, 141, 159, 167, 220, 257, 274, 391, 410, 492, 515, 542, 624, 718, 824, 828, 916, 1020, 1052, 1075, 1096, 1098, 1139, 1158, 1186, 1212, 1244, 1278, 1299, 1333, 1400, 1428, 1472, 1484, 1485, 1493, 1509, 1516, 1525, 1737, 1775, 3041, 3042, 3050, 3095, 3097, 3115, 3140, 3161, 3168, 3173
Zero-point energy: 4.394 eV
Entropy at 298.15 K (vibrations below 60 cm^-1 counted as 60): 441.4 J/(mol K)
Rotational constants (GHz): 1.816, 0.841, 0.628

## c1occ2c1SCC[C@H]1CCO[C@@H]21, C10H12O2S

Vibrational wavenumbers, cm⁻¹: 36, 98, 139, 188, 202, 247, 272, 330, 368, 376, 456, 509, 541, 611, 619, 658, 673, 716, 764, 787, 816, 837, 879, 889, 903, 951, 966, 985, 1016, 1060, 1064, 1068, 1096, 1125, 1141, 1175, 1182, 1225, 1234, 1243, 1253, 1285, 1290, 1316, 1319, 1341, 1350, 1357, 1385, 1397, 1415, 1480, 1490, 1495, 1525, 1558, 1638, 2995, 3032, 3049, 3055, 3063, 3070, 3081, 3105, 3115, 3125, 3284, 3294
Zero-point energy: 5.617 eV
Entropy at 298.15 K (vibrations below 60 cm^-1 counted as 60): 423.3 J/(mol K)
Rotational constants (GHz): 1.035, 0.729, 0.489

## C#C[C@H]1CCc2nc(O)c(C(F)F)nc21, C10H8F2N2O

Vibrational wavenumbers, cm⁻¹: 47, 52, 77, 104, 152, 166, 209, 246, 280, 307, 339, 402, 434, 469, 477, 504, 558, 561, 568, 650, 654, 661, 701, 723, 741, 803, 818, 827, 867, 918, 964, 1040, 1067, 1103, 1109, 1152, 1158, 1170, 1216, 1252, 1273, 1301, 1311, 1336, 1348, 1365, 1387, 1405, 1465, 1482, 1500, 1518, 1610, 1641, 2171, 3050, 3067, 3085, 3118, 3124, 3139, 3462, 3784
Zero-point energy: 4.556 eV
Entropy at 298.15 K (vibrations below 60 cm^-1 counted as 60): 470.4 J/(mol K)
Rotational constants (GHz): 1.156, 0.389, 0.332

## O=C1C[C@H](C(F)(F)F)CCN1C(F)(F)F, C7H7F6NO

Vibrational wavenumbers, cm⁻¹: 33, 44, 72, 115, 132, 148, 201, 221, 230, 306, 356, 383, 415, 432, 456, 477, 531, 559, 571, 595, 628, 660, 667, 712, 770, 836, 911, 939, 943, 1026, 1029, 1100, 1149, 1162, 1167, 1195, 1216, 1227, 1257, 1274, 1292, 1305, 1310, 1326, 1346, 1359, 1396, 1437, 1454, 1479, 1502, 1535, 1785, 3027, 3050, 3057, 3066, 3120, 3144, 3150
Zero-point energy: 4.109 eV
Entropy at 298.15 K (vibrations below 60 cm^-1 counted as 60): 477.9 J/(mol K)
Rotational constants (GHz): 1.427, 0.300, 0.274